Proton affinities, calculated (gas phase, 298.15 K, ±0.5 kcal/mol)

C=Cc1cnc(N(C)C)nc1:

ion formed,atom,proton affinity (kcal/mol)
C=Cc1cnc(N(C)C)[nH+]c1,N,226.9
C=Cc1cnc([NH+](C)C)nc1,N,220.5

CC(F)CCC(N)=O:

ion formed,atom,proton affinity (kcal/mol)
CC(F)CCC(N)=[OH+],O,216.2

O=C(NC=NC1CCCCCC1)C(F)(F)c1nnon1:

ion formed,atom,proton affinity (kcal/mol)
O=C(NC=[NH+]C1CCCCCC1)C(F)(F)c1nnon1,N,222.9
O=C(NC=NC1CCCCCC1)C(F)(F)c1n[nH+]on1,N,167.0

CCC=NO:

ion formed,atom,proton affinity (kcal/mol)
CCC=N[OH2+],O,181.2

C=C(C=CC(C)=O)c1ccc(N)cc1:

ion formed,atom,proton affinity (kcal/mol)
C=C(C=CC(C)=[OH+])c1ccc(N)cc1,O,212.7
C=C(C=CC(C)=O)c1ccc([NH3+])cc1,N,209.0

CC(O)C(O)F:

ion formed,atom,proton affinity (kcal/mol)
CC([OH2+])C(O)F,O,187.7
CC(O)C([OH2+])F,O,182.3

CS(=O)CCC(Br)c1ccc(F)cc1:

ion formed,atom,proton affinity (kcal/mol)
CS(=[OH+])CCC(Br)c1ccc(F)cc1,O,214.9